# Electron affinities of radicals (calculated, isolated molecules, 298.15 K, ±0.03 eV)

radical: anion; electron affinity (eV)
- FC(F)(F)Oc1nnncc1OCC1CCOC[N]1: FC(F)(F)Oc1nnncc1OCC1CCOC[N-]1; 2.023